Calculated vibrations (gas phase, harmonic):

COC[C@H]1CC[C@@H](CCl)C1, C8H15ClO

Vibrational wavenumbers, cm⁻¹: 45, 80, 82, 110, 179, 205, 234, 247, 315, 337, 348, 409, 567, 621, 678, 760, 802, 823, 869, 893, 932, 944, 974, 1016, 1025, 1051, 1076, 1104, 1149, 1154, 1172, 1182, 1193, 1231, 1244, 1251, 1272, 1288, 1304, 1320, 1335, 1349, 1359, 1387, 1404, 1418, 1481, 1490, 1492, 1500, 1502, 1512, 1517, 1527, 2970, 2995, 3007, 3042, 3044, 3051, 3054, 3059, 3073, 3093, 3100, 3106, 3114, 3139, 3159
Zero-point energy: 139.8 kcal/mol
Entropy at 298.15 K (vibrations below 60 cm^-1 counted as 60): 433.3 J/(mol K)
Rotational constants (GHz): 1.631, 0.679, 0.558

COC[C@H]1CC[C@@H](Cc2ccccc2)C1, C14H20O

Vibrational wavenumbers, cm⁻¹: 23, 31, 40, 64, 86, 120, 175, 199, 204, 240, 278, 342, 349, 362, 411, 414, 474, 557, 577, 605, 629, 641, 711, 759, 794, 827, 850, 858, 874, 907, 926, 935, 954, 984, 986, 1001, 1002, 1019, 1035, 1050, 1058, 1092, 1103, 1127, 1136, 1166, 1171, 1177, 1180, 1195, 1198, 1229, 1233, 1240, 1259, 1275, 1294, 1306, 1327, 1337, 1340, 1348, 1362, 1368, 1386, 1398, 1418, 1480, 1485, 1487, 1490, 1493, 1499, 1508, 1511, 1526, 1532, 1631, 1654, 2966, 2992, 3000, 3002, 3024, 3034, 3039, 3042, 3046, 3056, 3071, 3091, 3100, 3106, 3137, 3166, 3169, 3184, 3193, 3206
Zero-point energy: 195.8 kcal/mol
Entropy at 298.15 K (vibrations below 60 cm^-1 counted as 60): 506.0 J/(mol K)
Rotational constants (GHz): 1.176, 0.284, 0.256